Relaxed molecules: calculated positions (Å); atoms in the order of the SMILES, hydrogens last

21
C9H12
C -1.683 -3.082 0.559
C -1.152 -1.996 0.544
C -0.480 -0.730 0.523
C -1.194 0.400 0.380
C -0.646 1.789 0.357
C -0.937 2.491 -0.969
C 1.006 -0.759 0.696
C 1.822 -1.694 -0.148
C 1.902 -0.213 -0.382
H -2.164 -4.027 0.577
H -2.269 0.303 0.259
H 0.425 1.775 0.549
H -1.109 2.358 1.168
H -0.573 3.516 -0.958
H -0.456 1.967 -1.795
H -2.009 2.514 -1.169
H 1.346 -0.625 1.715
H 1.283 -2.287 -0.873
H 2.664 -2.186 0.311
H 1.422 0.179 -1.266
H 2.800 0.306 -0.081

SMILES: C#C/C(=C/CC)C1CC1

24
C7H12N2O2Si
N -2.384 -0.441 1.736
C -2.359 -0.531 0.273
Si -2.443 1.201 -0.499
C -1.075 -1.141 -0.250
O -0.960 -1.447 -1.428
N -0.085 -1.277 0.663
C 1.269 -1.565 0.225
C 2.009 -0.340 -0.175
C 2.273 0.239 -1.372
C 2.960 1.464 -1.084
C 3.053 1.532 0.265
O 2.479 0.442 0.841
H -3.067 0.233 2.050
H -2.632 -1.331 2.147
H -3.172 -1.123 -0.157
H -3.447 1.968 0.271
H -1.127 1.853 -0.369
H -2.850 1.121 -1.910
H -0.247 -0.835 1.554
H 1.795 -2.075 1.029
H 1.200 -2.230 -0.632
H 1.992 -0.153 -2.333
H 3.332 2.189 -1.784
H 3.481 2.248 0.941

SMILES: N[C@@H]([SiH3])C(=O)NCc1ccco1